**Bonds broken and formed (computed, gas phase, 298.15 K, bond dissociation enthalpies in kcal/mol, ±0.5 kcal/mol)**

C=CC(=O)OCC(=O)O + OO → O=C(O)COC(=O)O + C=CO; broken C-C in C=CC(=O)OCC(=O)O 106.4, O-O in OO 50.1; formed C-O in O=C(O)COC(=O)O 113.0, C-O in C=CO 109.7; ΔH 156.5 - 222.7 = -66.2 kcal/mol

C=CC(=O)OCC(C)=O + OO → O + C=C(O)C(=O)OCC(C)=O; broken H-C in C=CC(=O)OCC(C)=O 112.4, O-O in OO 50.1; formed H-O in O 118.6, C-O in C=C(O)C(=O)OCC(C)=O 113.7; ΔH 162.5 - 232.3 = -69.8 kcal/mol